# Conformers of CC(C)(C)/C(=C\CF)C1CC1 (computed, isolated molecules, atoms numbered as in the SMILES, hydrogens last, ±0.4 kJ/mol)

| conformer | shape | ΔE (kJ/mol) |
| --- | --- | --- |
| 1 | C1-C2-C5-C6 46°; C5-C6-C7-F8 150°; C2-C5-C9-C10 -82° | 0.00 |
| 2 | C1-C2-C5-C6 -169°; C5-C6-C7-F8 101°; C2-C5-C9-C10 153° | 2.68 |
| 3 | C1-C2-C5-C6 -32°; C5-C6-C7-F8 -58°; C2-C5-C9-C10 153° | 3.29 |